Conformers (computed, gas phase, atoms numbered as in the SMILES, hydrogens last, ±0.4 kJ/mol)

FC(F)(F)[C@H]1NCC[C@@H]2CCC[C@@H]21:

{"conformer": "1", "shape": "F1-C2-C5-N6 49°; C2 on C5 axial; C10 on C9 equatorial; C12 on C13 axial", "delta_e_kj_per_mol": 0.0}
{"conformer": "2", "shape": "F1-C2-C5-N6 -71°; C2 on C5 equatorial; C10 on C9 axial; C12 on C13 equatorial", "delta_e_kj_per_mol": 5.1}
{"conformer": "3", "shape": "F1-C2-C5-N6 -67°; C2 on C5 axial; C10 on C9 equatorial; C12 on C13 axial", "delta_e_kj_per_mol": 8.2}
{"conformer": "4", "shape": "F1-C2-C5-N6 -56°; C2 on C5 equatorial; C10 on C9 axial; C12 on C13 equatorial", "delta_e_kj_per_mol": 10.0}
{"conformer": "5", "shape": "F1-C2-C5-N6 -175°", "delta_e_kj_per_mol": 17.1}

N[C@H]1N[C@H]1[SiH3]:

{"conformer": "1", "shape": "H6-N1-C2-N3 86°", "delta_e_kj_per_mol": 0.0}
{"conformer": "2", "shape": "H6-N1-C2-N3 -147°", "delta_e_kj_per_mol": 5.0}
{"conformer": "3", "shape": "H6-N1-C2-N3 -41°", "delta_e_kj_per_mol": 7.6}

N[C@H]1N[C@@H]1[SiH3]:

{"conformer": "1", "shape": "H6-N1-C2-N3 -37°", "delta_e_kj_per_mol": 0.0}
{"conformer": "2", "shape": "H6-N1-C2-N3 -149°", "delta_e_kj_per_mol": 1.8}
{"conformer": "3", "shape": "H6-N1-C2-N3 -46°", "delta_e_kj_per_mol": 7.1}

COC(=O)N(C(C)=O)c1n[nH]c(OC(F)(F)F)n1:

{"conformer": "1", "shape": "C1-O2-C3-O4 0°; O2-C3-N5-C6 -175°; C3-N5-C6-C7 -2°; C3-N5-C9-N10 92°; N11-C12-O13-C14 -177°", "delta_e_kj_per_mol": 0.0}
{"conformer": "2", "shape": "C1-O2-C3-O4 -1°; O2-C3-N5-C6 -8°; C3-N5-C6-C7 172°; C3-N5-C9-N10 97°; N11-C12-O13-C14 179°", "delta_e_kj_per_mol": 15.1}
{"conformer": "3", "shape": "C1-O2-C3-O4 -1°; O2-C3-N5-C6 -14°; C3-N5-C6-C7 180°; C3-N5-C9-N10 -86°; N11-C12-O13-C14 -178°", "delta_e_kj_per_mol": 15.3}
{"conformer": "4", "shape": "C1-O2-C3-O4 3°; O2-C3-N5-C6 -167°; C3-N5-C6-C7 -167°; C3-N5-C9-N10 -108°; N11-C12-O13-C14 177°", "delta_e_kj_per_mol": 18.2}